Conformers (calculated, isolated molecules, atoms numbered as in the SMILES, hydrogens last, ±0.4 kJ/mol):

CC(=O)C/C=C\C(F)F

conformer,shape,ΔE (kJ/mol)
1,C1-C2-C4-C5 177°; C2-C4-C5-C6 57°; C5-C6-C7-F8 151°,0.0
2,C1-C2-C4-C5 -89°; C2-C4-C5-C6 108°; C5-C6-C7-F8 -100°,0.0
3,C1-C2-C4-C5 171°; C2-C4-C5-C6 60°; C5-C6-C7-F8 151°,0.1
4,C1-C2-C4-C5 169°; C2-C4-C5-C6 -137°; C5-C6-C7-F8 123°,0.5
5,C1-C2-C4-C5 173°; C2-C4-C5-C6 -148°; C5-C6-C7-F8 -155°,2.4

N#Cc1ccc(CO/C=C/C(F)F)cc1

conformer,shape,ΔE (kJ/mol)
1,C5-C6-C7-O8 -151°; C6-C7-O8-C9 74°; C7-O8-C9-C10 -3°; C9-C10-C11-F12 121°,0.0
2,C5-C6-C7-O8 154°; C6-C7-O8-C9 -75°; C7-O8-C9-C10 4°; C9-C10-C11-F12 123°,3.3
3,C5-C6-C7-O8 31°; C6-C7-O8-C9 73°; C7-O8-C9-C10 -1°; C9-C10-C11-F12 122°,4.3
4,C5-C6-C7-O8 -93°; C6-C7-O8-C9 -179°; C7-O8-C9-C10 -1°; C9-C10-C11-F12 -6°,5.2
5,C5-C6-C7-O8 157°; C6-C7-O8-C9 -72°; C7-O8-C9-C10 175°; C9-C10-C11-F12 123°,9.4